**Conformers (calculated, gas phase, atoms numbered as in the SMILES, hydrogens last, from a machine-learned potential, ±0.1 kcal/mol)**

Cc1ccc([C@@H]2C=C([S@](C)=O)C2)cc1:

conformer,shape,ΔE (kcal/mol)
1,C4-C5-C6-C7 34°; C7-C8-S9-C10 120°,0.00
2,C4-C5-C6-C7 -150°; C7-C8-S9-C10 120°,0.03
3,C4-C5-C6-C7 -135°; C7-C8-S9-C10 -18°,1.04
4,C4-C5-C6-C7 40°; C7-C8-S9-C10 -17°,1.09

CCC(=O)/C=C(/O)C(F)F:

conformer,shape,ΔE (kcal/mol)
1,C1-C2-C3-O4 -2°; C2-C3-C5-C6 -176°; C5-C6-O7-H17 -172°; C5-C6-C8-F9 -91°,0.00
2,C1-C2-C3-O4 107°; C2-C3-C5-C6 171°; C5-C6-O7-H17 171°; C5-C6-C8-F9 -151°,1.03
3,C1-C2-C3-O4 101°; C2-C3-C5-C6 -176°; C5-C6-O7-H17 -171°; C5-C6-C8-F9 -92°,1.03

18
CCC(=O)/C=C(/O)C(F)F conformer 1, 0.00 kcal/mol
C -0.4713 -2.8223 1.1014
C 0.0410 -1.9804 -0.0502
C -0.1378 -0.4955 0.1702
O -0.6800 -0.0590 1.1707
C 0.3859 0.3608 -0.9082
C 0.4072 1.7016 -0.8734
O 0.8927 2.3963 -1.9183
C -0.1201 2.5392 0.2674
F -1.4174 2.8485 0.0417
F 0.5653 3.7258 0.2642
H -1.5285 -2.6364 1.2751
H -0.3338 -3.8807 0.8898
H 0.0565 -2.5813 2.0213
H 1.1018 -2.1638 -0.2407
H -0.4705 -2.2302 -0.9844
H 0.7890 -0.1199 -1.7894
H 0.9455 3.3268 -1.6749
H -0.0256 2.0707 1.2376

18
CCC(=O)/C=C(/O)C(F)F conformer 2, 1.03 kcal/mol
C 0.5868 2.6243 0.1086
C 0.2029 1.7011 1.2652
C 0.2947 0.2517 0.8532
O 1.1967 -0.4650 1.2544
C -0.7507 -0.2100 -0.0775
C -0.7467 -1.4012 -0.6949
O -1.7631 -1.7443 -1.5068
C 0.3263 -2.4500 -0.5311
F 0.3899 -3.1641 -1.6992
F -0.0388 -3.3277 0.4312
H -0.0678 2.4797 -0.7500
H 0.5168 3.6663 0.4134
H 1.6100 2.4315 -0.2101
H 0.8702 1.8451 2.1117
H -0.8188 1.9148 1.5856
H -1.5782 0.4540 -0.2874
H -1.5333 -2.5588 -1.9669
H 1.3030 -2.0473 -0.2994

18
CCC(=O)/C=C(/O)C(F)F conformer 3, 1.03 kcal/mol
C -2.1378 0.0550 1.7707
C -1.2371 1.1684 1.2333
C -0.4922 0.6927 0.0093
O -0.8583 1.0039 -1.1122
C 0.6595 -0.1886 0.2676
C 1.4949 -0.6429 -0.6791
O 2.5156 -1.4534 -0.3464
C 1.3694 -0.3376 -2.1529
F 0.6314 -1.2974 -2.7553
F 2.6234 -0.4145 -2.7011
H -1.5584 -0.8218 2.0576
H -2.8579 -0.2487 1.0129
H -2.6854 0.3976 2.6460
H -0.5239 1.4730 2.0009
H -1.8308 2.0319 0.9423
H 0.8623 -0.4815 1.2888
H 3.0835 -1.5688 -1.1159
H 0.9419 0.6328 -2.3664

CCC(=O)/C=C(\O)C(F)F:

conformer,shape,ΔE (kcal/mol)
1,C1-C2-C3-O4 -1°; C2-C3-C5-C6 179°; C5-C6-O7-H17 0°; C5-C6-C8-F9 -9°; hydrogen bond O7-H···O4 1.67 Å,0.00
2,C1-C2-C3-O4 93°; C2-C3-C5-C6 177°; C5-C6-O7-H17 1°; C5-C6-C8-F9 -114°; hydrogen bond O7-H···O4 1.66 Å,0.85
3,C1-C2-C3-O4 64°; C2-C3-C5-C6 -180°; C5-C6-O7-H17 1°; C5-C6-C8-F9 -108°; hydrogen bond O7-H···O4 1.64 Å,1.04
4,C1-C2-C3-O4 -1°; C2-C3-C5-C6 180°; C5-C6-O7-H17 0°; C5-C6-C8-F9 121°; hydrogen bond O7-H···O4 1.69 Å,1.30
5,C1-C2-C3-O4 180°; C2-C3-C5-C6 -180°; C5-C6-O7-H17 1°; C5-C6-C8-F9 -105°; hydrogen bond O7-H···O4 1.63 Å,1.63

18
CCC(=O)/C=C(\O)C(F)F conformer 1, 0.00 kcal/mol
C -2.5340 0.5916 1.7349
C -1.4453 -0.3365 1.2328
C -0.4838 0.3228 0.2798
O -0.6196 1.5052 -0.0471
C 0.6066 -0.4850 -0.2461
C 1.4773 0.0547 -1.1261
O 1.4354 1.3044 -1.5643
C 2.6265 -0.7053 -1.7314
F 2.7771 -1.9041 -1.1270
F 2.3722 -0.9357 -3.0415
H -3.1138 0.9912 0.9062
H -3.2061 0.0597 2.4049
H -2.1067 1.4359 2.2710
H -0.8566 -0.7484 2.0565
H -1.8658 -1.2022 0.7141
H 0.7246 -1.5118 0.0578
H 0.6517 1.7137 -1.1175
H 3.5602 -0.1503 -1.6568

18
CCC(=O)/C=C(\O)C(F)F conformer 2, 0.85 kcal/mol
C 0.4957 2.3400 -1.3226
C 1.4584 1.3617 -0.6453
C 0.8247 0.0012 -0.5645
O 1.0228 -0.8343 -1.4542
C -0.0651 -0.2823 0.5496
C -0.6942 -1.4773 0.6153
O -0.5754 -2.4427 -0.2816
C -1.6332 -1.8636 1.7266
F -1.0899 -2.8754 2.4429
F -1.8297 -0.8241 2.5673
H -0.4356 2.4235 -0.7637
H 0.9421 3.3297 -1.3864
H 0.2604 2.0029 -2.3303
H 2.3766 1.2719 -1.2218
H 1.7022 1.7121 0.3578
H -0.2270 0.4474 1.3252
H 0.0642 -2.0956 -0.9572
H -2.5971 -2.1952 1.3427

18
CCC(=O)/C=C(\O)C(F)F conformer 3, 1.04 kcal/mol
C 2.7868 -0.2135 0.8768
C 1.4408 -0.8991 1.1060
C 0.5103 -0.6372 -0.0489
O 0.7982 -1.0703 -1.1724
C -0.6985 0.1354 0.1685
C -1.5337 0.3695 -0.8708
O -1.3282 -0.0467 -2.1081
C -2.8205 1.1415 -0.7493
F -3.8656 0.2878 -0.8611
F -2.9063 1.7392 0.4588
H 3.2145 -0.5393 -0.0686
H 2.6735 0.8694 0.8472
H 3.4810 -0.4606 1.6767
H 0.9865 -0.5646 2.0373
H 1.5836 -1.9784 1.1655
H -0.9423 0.5180 1.1447
H -0.4692 -0.5483 -2.0742
H -2.9110 1.8972 -1.5279

18
CCC(=O)/C=C(\O)C(F)F conformer 4, 1.30 kcal/mol
C -2.2474 -1.9034 1.0692
C -1.1247 -1.5762 0.1040
C -0.4918 -0.2325 0.3539
O -0.8890 0.5022 1.2611
C 0.6058 0.1742 -0.5124
C 1.2066 1.3731 -0.3332
O 0.8797 2.2522 0.5958
C 2.3400 1.8142 -1.2165
F 2.0131 2.9656 -1.8467
F 3.4400 2.0589 -0.4689
H -1.8869 -1.9039 2.0953
H -2.6655 -2.8826 0.8474
H -3.0417 -1.1635 1.0030
H -1.4736 -1.5815 -0.9321
H -0.3276 -2.3232 0.1485
H 0.9437 -0.4795 -1.3016
H 0.1336 1.8426 1.0984
H 2.5856 1.0634 -1.9654

OCC[C@@H]1SCC[C@@H]1B(O)O:

conformer,shape,ΔE (kcal/mol)
1,H12-O1-C2-C3 175°; O1-C2-C3-C4 -61°; C2-C3-C4-S5 -63°; C7-C8-B9-O10 -180°; C8-B9-O10-H23 2°,0.00
2,H12-O1-C2-C3 170°; O1-C2-C3-C4 -63°; C2-C3-C4-S5 -60°; C7-C8-B9-O10 -13°; C8-B9-O10-H23 -180°,0.78
3,H12-O1-C2-C3 -174°; O1-C2-C3-C4 67°; C2-C3-C4-S5 -156°; C7-C8-B9-O10 147°; C8-B9-O10-H23 -179°,3.00
4,H12-O1-C2-C3 -172°; O1-C2-C3-C4 -174°; C2-C3-C4-S5 -153°; C7-C8-B9-O10 148°; C8-B9-O10-H23 -179°,3.43